Reaction energies (calculated, isolated molecules, 298.15 K, machine-learned potential, ±3 kJ/mol)

reaction	type	reaction enthalpy (kJ/mol)	Gibbs energy of reaction (kJ/mol)
OCCc1nn[nH]c1F + chlorine (ClCl) -> OC(Cl)Cc1nn[nH]c1F + hydrogen chloride (Cl)	chlorination of a saturated carbon	-145.4	-141.9
OCCc1nn[nH]c1F + methane (C) -> CCc1nn[nH]c1F + methanol (CO)	exchange of groups with methane	32.3	20.7
OCCc1nn[nH]c1F -> C=Cc1nn[nH]c1F + water (O)	loss of water	38.0	-10.4
OCCc1nn[nH]c1F -> O=CCc1nn[nH]c1F + hydrogen ([H][H])	loss of hydrogen from the alcohol	83.5	44.6
OCCc1nn[nH]c1F + chlorine (ClCl) -> OCC(Cl)c1nn[nH]c1F + hydrogen chloride (Cl)	chlorination of a saturated carbon	-117.4	-114.5
OCCc1nn[nH]c1F + methane (C) -> ethanol (CCO) + Cc1nn[nH]c1F	exchange of groups with methane	18.9	5.2
OCCc1nnn[nH]1 + chlorine (ClCl) -> OC(Cl)Cc1nnn[nH]1 + hydrogen chloride (Cl)	chlorination of a saturated carbon	-137.8	-133.5
OCCc1nnn[nH]1 + methane (C) -> CCc1nnn[nH]1 + methanol (CO)	exchange of groups with methane	36.9	26.4
OCCc1nnn[nH]1 + chlorine (ClCl) -> OCC(Cl)c1nnn[nH]1 + hydrogen chloride (Cl)	chlorination of a saturated carbon	-113.2	-109.3
OCCc1nnn[nH]1 + methane (C) -> ethanol (CCO) + Cc1nnn[nH]1	exchange of groups with methane	22.3	10.5
OCCc1nnn[nH]1 -> O=CCc1nnn[nH]1 + hydrogen ([H][H])	loss of hydrogen from the alcohol	80.4	43.8
OCCc1nnn[nH]1 -> C=Cc1nnn[nH]1 + water (O)	loss of water	46.4	-0.8
OCCc1noc(O)n1 -> O=CCc1noc(O)n1 + hydrogen ([H][H])	loss of hydrogen from the alcohol	86.6	47.7
OCCc1noc(O)n1 + methane (C) -> CCc1noc(O)n1 + methanol (CO)	exchange of groups with methane	28.4	17.6
OCCc1noc(O)n1 + chlorine (ClCl) -> OCC(Cl)c1noc(O)n1 + hydrogen chloride (Cl)	chlorination of a saturated carbon	-110.6	-108.0
OCCc1noc(O)n1 + chlorine (ClCl) -> Oc1nc(CC(O)Cl)no1 + hydrogen chloride (Cl)	chlorination of a saturated carbon	-137.9	-134.5
OCCc1noc(O)n1 -> C=Cc1noc(O)n1 + water (O)	loss of water	36.1	-10.7
OCCc1nsc(N=Nc2noc(B(O)O)n2)n1 + methane (C) -> CCc1nsc(N=Nc2noc(B(O)O)n2)n1 + methanol (CO)	exchange of groups with methane	20.8	9.1
OCCc1nsc(N=Nc2noc(B(O)O)n2)n1 -> O=CCc1nsc(N=Nc2noc(B(O)O)n2)n1 + hydrogen ([H][H])	loss of hydrogen from the alcohol	82.2	42.3
OCCc1nsc(N=Nc2noc(B(O)O)n2)n1 -> C=Cc1nsc(N=Nc2noc(B(O)O)n2)n1 + water (O)	loss of water	34.0	-14.1
OCCc1nsc(N=Nc2noc(B(O)O)n2)n1 + chlorine (ClCl) -> OCC(Cl)c1nsc(N=Nc2noc(B(O)O)n2)n1 + hydrogen chloride (Cl)	chlorination of a saturated carbon	-114.8	-112.9
OCCc1nsc(N=Nc2noc(B(O)O)n2)n1 + methane (C) -> ethanol (CCO) + Cc1nsc(N=Nc2noc(B(O)O)n2)n1	exchange of groups with methane	19.2	5.3
OCCc1nsc(N=Nc2noc(B(O)O)n2)n1 + chlorine (ClCl) -> OB(O)c1nc(N=Nc2nc(CC(O)Cl)ns2)no1 + hydrogen chloride (Cl)	chlorination of a saturated carbon	-144.8	-140.1